Calculated enthalpies of homolysis (gas phase, 298.15 K, some bonds left out, machine-learned potential, ±0.5 kcal/mol)

**NCC=CC(=O)CCl**

bond	radicals formed	enthalpy of homolysis (kcal/mol)
C-H	NCC=[C]C(=O)CCl + [H]	108.9
C-H	NC[C]=CC(=O)CCl + [H]	108.4
N-H	[NH]CC=CC(=O)CCl + [H]	100.4
C-C	[CH]=CCN + O=[C]CCl	97.1
C-C	[CH2]N + [CH]=CC(=O)CCl	95.2
C-H	NCC=CC(=O)[CH]Cl + [H]	89.5
C-C	NCC=C[C]=O + [CH2]Cl	79.2
C-Cl	[CH2]C(=O)C=CCN + [Cl]	75.8
C-H	N[CH]C=CC(=O)CCl + [H]	71.2
C-N	[NH2] + [CH2]C=CC(=O)CCl	68.1

**Nc1cccc(N)c1**

bond	radicals formed	enthalpy of homolysis (kcal/mol)
C-H	Nc1[c]ccc(N)c1 + [H]	114.2
C-H	Nc1[c]c(N)ccc1 + [H]	113.9
C-H	Nc1c[c]cc(N)c1 + [H]	112.3
C-N	[NH2] + Nc1c[c]ccc1	104.0
N-H	[NH]c1cccc(N)c1 + [H]	90.7

**CCc1coc(C#N)n1**

bond	radicals formed	enthalpy of homolysis (kcal/mol)
C-C	CCc1co[c]n1 + [C]#N	133.4
C-H	CCc1[c]oc(C#N)n1 + [H]	121.9
C-C	[CH2]C + N#Cc1n[c]co1	112.0
C-H	[CH2]Cc1coc(C#N)n1 + [H]	102.3
C-H	C[CH]c1coc(C#N)n1 + [H]	89.2
C-C	[CH3] + [CH2]c1coc(C#N)n1	80.2

**C=CCCO[N+](=O)[O-]**

bond	radicals formed	enthalpy of homolysis (kcal/mol)
C-H	[CH]=CCCO[N+](=O)[O-] + [H]	111.2
C-H	C=[C]CCO[N+](=O)[O-] + [H]	108.4
C-C	[CH]=C + [CH2]CO[N+](=O)[O-]	101.0
C-H	C=C[CH]CO[N+](=O)[O-] + [H]	87.0
C-O	[CH2]CC=C + [O][N+](=O)[O-]	83.3
C-C	[CH2]C=C + [CH2]O[N+](=O)[O-]	75.5
N-O	C=CCC[O] + O=[N+][O-]	41.4